Computed isomers (gas phase, 298.15 K)

C5H7N3O2 (±1.9 kJ/mol):

isomer: relative enthalpy (kJ/mol)
CCn1cc([N+](=O)[O-])cn1: 100.7
C=C(CN)c1onnc1O: 0.0

C4H10N2O (±0.7 kJ/mol):

CN(/C=C/O)CN: 22.7
CN(/C=C\O)CN: 0.0

C7H11ClO (±0.8 kJ/mol):

C=CO[C@@H](Cl)/C=C\CC: 5.7
C=CO[C@@H](Cl)/C=C/CC: 0.0

C8H12N2O2 (±2 kJ/mol):

C=C[C@@H](OC(=O)CC#N)N(C)C: 42.6
C=C[C@@H](CN)OC(=O)CCC#N: 0.0